Computed deprotonation enthalpies of CC(=O)NC1CC1=O (gas phase, 298.15 K, from a machine-learned potential, ±1.9 kJ/mol):

| ion formed | atom | deprotonation enthalpy (kJ/mol) |
| --- | --- | --- |
| CC(=O)[N-]C1CC1=O | N | 1456.7 |
| CC(=O)NC1[CH-]C1=O | C | 1457.5 |
| CC(=O)N[C-]1CC1=O | C | 1486.4 |